Calculated bonds broken and formed (gas phase, 298.15 K, bond dissociation enthalpies in kcal/mol, ±0.4 kcal/mol)

C=CCSC=CF + [H][H] (hydrogen) -> C=C (ethylene) + CSC=CF
Broken: C-C in C=CCSC=CF 94.5, H-H in [H][H] (hydrogen) 104.1
Formed: C-H in C=C (ethylene) 110.5, C-H in CSC=CF 94.1
ΔH = 198.6 - 204.6 = -6.0 kcal/mol